**Isomers, computed (gas phase, 298.15 K)**

C17H36N2O3SSi (±1.4 kJ/mol)

isomer,ΔH relative to the lowest isomer listed (kJ/mol)
CC(C)CS[C@H]1NCCC[C@H](C[C@H](O)C(N)=O)[C@H]1[C@H](O)[Si](C)(C)C,3.7
CC(C)CS[C@H]1NCCC[C@H](C[C@@H](O)C(N)=O)[C@@H]1[C@H](O)[Si](C)(C)C,5.7
CC(C)CS[C@H]1NCCC[C@H](C[C@@H](O)C(N)=O)[C@@H]1[C@@H](O)[Si](C)(C)C,0.0
CC(C)CS[C@H]1NCCC[C@H](C[C@H](O)C(N)=O)[C@H]1[C@@H](O)[Si](C)(C)C,1.4

C14H14F3N3O (±4 kJ/mol)

isomer,ΔH relative to the lowest isomer listed (kJ/mol)
Cc1ccc(CCCc2cnncn2)c(OC(F)(F)F)c1,190.3
Cc1ccc([C@H](N)OC(F)(F)F)c(Cc2cncnc2)c1,85.0
Cc1oc(NCc2ccc3c(c2)CCN3)nc1C(F)(F)F,110.1
CC(=O)N[C@H]1CCc2cnccc2[C@@H](C(F)(F)F)[C@H]1C#N,51.5
CC(C)(CC(=O)NC(F)(F)F)c1ncc2ccccc2n1,0.0

C11H12O2S (±1 kJ/mol)

isomer,ΔH relative to the lowest isomer listed (kJ/mol)
CC(=O)OC/C=C/c1cccc(S)c1,0.0
CC(=O)OC/C=C\c1cccc(S)c1,5.9